**Bonds broken and formed (calculated, gas phase, 298.15 K, bond dissociation enthalpies in kJ/mol, ±2 kJ/mol)**

C#CC1CC(O)CO1 + chloromethane, CCl → methane, C + C#CC1CC(O)(Cl)CO1
Broken: H-C in C#CC1CC(O)CO1 405.2, C-Cl in chloromethane, CCl 349.7
Formed: H-C in methane, C 438.0, C-Cl in C#CC1CC(O)(Cl)CO1 348.9
ΔH = 754.9 - 786.9 = -32.0 kJ/mol